Bonds broken and formed (computed, isolated molecules, 298.15 K, bond dissociation enthalpies in kJ/mol, from a machine-learned potential, ±1.9 kJ/mol)

C=CCCC(C)N(C)C + hydrogen chloride, Cl -> C=CCCCl + CCN(C)C
Broken: C-C in C=CCCC(C)N(C)C 339, Cl-H in hydrogen chloride, Cl 431
Formed: C-Cl in C=CCCCl 355, C-H in CCN(C)C 385
ΔH = 770 - 740 = 30 kJ/mol

COC1C=N1 + hydrogen chloride, Cl -> COC1(Cl)C=N1 + hydrogen, [H][H]
Broken: C-H in COC1C=N1 434, Cl-H in hydrogen chloride, Cl 431
Formed: C-Cl in COC1(Cl)C=N1 372, H-H in hydrogen, [H][H] 435
ΔH = 865 - 807 = 58 kJ/mol